# Computed conformers (isolated molecules, atoms numbered as in the SMILES, hydrogens last, from a machine-learned potential, ±0.4 kJ/mol)

## O=C(/C=C/c1cc(C(F)F)nnn1)NC1CCCCC1

| conformer | shape | energy above the lowest (kJ/mol) |
| --- | --- | --- |
| 1 | O1-C2-C3-C4 0°; C3-C4-C5-C6 -180°; C6-C7-C8-F9 62°; O1-C2-N14-C15 2°; C2-N14-C15-C16 80°; N14 on C15 equatorial | 0.0 |
| 2 | O1-C2-C3-C4 2°; C3-C4-C5-C6 -177°; C6-C7-C8-F9 66°; O1-C2-N14-C15 1°; C2-N14-C15-C16 63°; N14 on C15 equatorial | 7.1 |
| 3 | O1-C2-C3-C4 -2°; C3-C4-C5-C6 177°; C6-C7-C8-F9 41°; O1-C2-N14-C15 -1°; C2-N14-C15-C16 62°; N14 on C15 equatorial | 7.3 |
| 4 | O1-C2-C3-C4 -149°; C3-C4-C5-C6 -2°; C6-C7-C8-F9 76°; O1-C2-N14-C15 -4°; C2-N14-C15-C16 159°; N14 on C15 equatorial | 12.1 |

## O=C(/C=C\c1cc(C(F)F)nnn1)NC1CCCCC1

| conformer | shape | energy above the lowest (kJ/mol) |
| --- | --- | --- |
| 1 | O1-C2-C3-C4 144°; C3-C4-C5-C6 -153°; C6-C7-C8-F9 69°; O1-C2-N14-C15 -3°; C2-N14-C15-C16 158°; N14 on C15 axial; hydrogen bond N14-H···N13 1.94 Å | 0.0 |
| 2 | O1-C2-C3-C4 159°; C3-C4-C5-C6 -165°; C6-C7-C8-F9 -76°; O1-C2-N14-C15 -2°; C2-N14-C15-C16 158°; N14 on C15 equatorial; hydrogen bond N14-H···N13 1.88 Å | 1.0 |
| 3 | O1-C2-C3-C4 13°; C3-C4-C5-C6 -9°; C6-C7-C8-F9 -52°; O1-C2-N14-C15 -3°; C2-N14-C15-C16 157°; N14 on C15 equatorial | 1.0 |
| 4 | O1-C2-C3-C4 -17°; C3-C4-C5-C6 12°; C6-C7-C8-F9 -57°; O1-C2-N14-C15 1°; C2-N14-C15-C16 155°; N14 on C15 equatorial | 1.4 |
| 5 | O1-C2-C3-C4 113°; C3-C4-C5-C6 -32°; C6-C7-C8-F9 69°; O1-C2-N14-C15 -4°; C2-N14-C15-C16 80°; N14 on C15 axial | 4.3 |

## CCO[C@@H]1CC[C@@H]2CNC[C@@]21N

| conformer | shape | energy above the lowest (kJ/mol) |
| --- | --- | --- |
| 1 | C1-C2-O3-C4 -176°; C2-O3-C4-C5 -71°; C10-C11-N12-H29 -72° | 0.0 |
| 2 | C1-C2-O3-C4 -178°; C2-O3-C4-C5 -72°; C10-C11-N12-H29 52° | 4.8 |
| 3 | C1-C2-O3-C4 -176°; C2-O3-C4-C5 -72°; C10-C11-N12-H29 49° | 5.5 |
| 4 | C1-C2-O3-C4 173°; C2-O3-C4-C5 -170°; C10-C11-N12-H29 60° | 7.8 |
| 5 | C1-C2-O3-C4 -176°; C2-O3-C4-C5 -74°; C10-C11-N12-H29 176° | 11.2 |

## CCO[C@@H]1CC[C@H]2CNC[C@@]21N

| conformer | shape | energy above the lowest (kJ/mol) |
| --- | --- | --- |
| 1 | C1-C2-O3-C4 -173°; C2-O3-C4-C5 -158°; C10-C11-N12-H29 39° | 0.0 |
| 2 | C1-C2-O3-C4 178°; C2-O3-C4-C5 -80°; C10-C11-N12-H29 43° | 0.5 |
| 3 | C1-C2-O3-C4 179°; C2-O3-C4-C5 -83°; C10-C11-N12-H29 158° | 3.7 |
| 4 | C1-C2-O3-C4 -173°; C2-O3-C4-C5 -157°; C10-C11-N12-H29 -70° | 4.2 |
| 5 | C1-C2-O3-C4 87°; C2-O3-C4-C5 -158°; C10-C11-N12-H29 39° | 4.4 |

## CCO[C@@H]1CC[C@H]2CNC[C@]21N

| conformer | shape | energy above the lowest (kJ/mol) |
| --- | --- | --- |
| 1 | C1-C2-O3-C4 179°; C2-O3-C4-C5 -81°; C10-C11-N12-H29 66° | 0.0 |
| 2 | C1-C2-O3-C4 174°; C2-O3-C4-C5 -165°; C10-C11-N12-H29 67° | 4.7 |
| 3 | C1-C2-O3-C4 -178°; C2-O3-C4-C5 -74°; C10-C11-N12-H29 71° | 5.1 |
| 4 | C1-C2-O3-C4 -83°; C2-O3-C4-C5 -83°; C10-C11-N12-H29 -172° | 5.7 |
| 5 | C1-C2-O3-C4 71°; C2-O3-C4-C5 -109°; C10-C11-N12-H29 64° | 7.6 |

## O=C(NC(=O)N1CCCO[C@@H]1Cl)c1cnsc1

| conformer | shape | energy above the lowest (kJ/mol) |
| --- | --- | --- |
| 1 | O1-C2-N3-C4 -17°; C2-N3-C4-O5 -129°; N3-C4-N6-C7 -180°; O1-C2-C13-C14 14° | 0.0 |
| 2 | O1-C2-N3-C4 143°; C2-N3-C4-O5 -6°; N3-C4-N6-C7 157°; O1-C2-C13-C14 156° | 0.3 |
| 3 | O1-C2-N3-C4 -15°; C2-N3-C4-O5 -123°; N3-C4-N6-C7 4°; O1-C2-C13-C14 12° | 2.0 |
| 4 | O1-C2-N3-C4 -145°; C2-N3-C4-O5 0°; N3-C4-N6-C7 -3°; O1-C2-C13-C14 -155° | 5.2 |
| 5 | O1-C2-N3-C4 -23°; C2-N3-C4-O5 -18°; N3-C4-N6-C7 153°; O1-C2-C13-C14 -11° | 8.1 |